## Enthalpies of isomers, computed (isolated molecules, 298.15 K)

### C11H18FN3O6 (±0.9 kcal/mol)

isomer,relative enthalpy (kcal/mol)
CN[C@@]1(NC(=O)[C@@H]2OCC[C@H]2F)COC[C@H]([N+](=O)[O-])CO1,67.9
CC(=O)NCOC(=O)[C@@H]1CCCO[C@@H](NO)[C@]1(F)C(N)=O,0.0

### C11H10N2O4 (±0.3 kcal/mol)

isomer,relative enthalpy (kcal/mol)
CC(=O)[C@@H]1NC(=O)[C@H]1c1ccc([N+](=O)[O-])cc1,0.4
CC(=O)[C@@H]1NC(=O)[C@@H]1c1ccc([N+](=O)[O-])cc1,0.0

### C8H17NO (±0.5 kcal/mol)

isomer,relative enthalpy (kcal/mol)
COCC(=N)CC(C)(C)C,32.5
CC(C)(C)CC(=O)CCN,13.9
CCNC(=O)CC(C)(C)C,0.0

### C5H7NO (±0.3 kcal/mol)

isomer,relative enthalpy (kcal/mol)
C=CC/N=C/C=O,8.8
N#CC[C@@H]1C[C@@H]1O,0.0

### C12H10N2O (±0.2 kcal/mol)

isomer,relative enthalpy (kcal/mol)
C=C/C=C(/CC#N)C(=O)c1ccncc1,1.1
C=C/C=C(\CC#N)C(=O)c1ccncc1,0.0

### C11H13Cl2F3O6 (±0.3 kcal/mol)

isomer,relative enthalpy (kcal/mol)
CO[C@@]1(OC[C@@H](Cl)OC(F)(F)F)C[C@]1(C(C)=O)C(=O)OCCl,0.9
CO[C@@]1(OC[C@H](Cl)OC(F)(F)F)C[C@@]1(C(C)=O)C(=O)OCCl,0.8
CO[C@@]1(OC[C@@H](Cl)OC(F)(F)F)C[C@@]1(C(C)=O)C(=O)OCCl,0.5
CO[C@@]1(OC[C@H](Cl)OC(F)(F)F)C[C@]1(C(C)=O)C(=O)OCCl,0.0